# Geometry (calculated, gas phase, Å, at the energy minimum)

## O=C(O)[C@@H](NCO)[N+](=O)[O-], C3H6N2O5

16
O=C(O)[C@@H](NCO)[N+](=O)[O-]
H 1.1689 -2.3284 0.0628
O -1.9917 1.2649 1.1095
O 1.7007 -1.7281 -0.4675
C -1.2803 1.3736 0.1508
H 2.4970 -0.7073 1.1593
C -0.3069 0.2912 -0.2901
O -1.9670 -0.8954 -1.4360
N 0.6922 0.1330 0.6827
N -1.1907 -0.9608 -0.5016
H -1.8101 3.1109 -0.2643
H 2.4491 0.1130 -0.4110
H 0.3119 -0.1946 1.5591
O -1.1986 2.4562 -0.6272
C 1.8997 -0.5404 0.2628
O -1.0824 -1.8855 0.2818
H 0.1081 0.4978 -1.2713

Rotational constants (GHz): 1.900, 1.081, 0.853

## N#C[C@@H]1CCS[C@@H]2NCN[C@@H]2[C@@H](CC(=O)Nc2ccccc2)C1, C17H22N4OS

45
N#C[C@@H]1CCS[C@@H]2NCN[C@@H]2[C@@H](CC(=O)Nc2ccccc2)C1
H -0.3084 -0.4093 -0.5041
C 0.6547 -0.8521 -0.2250
C 0.5353 -2.3822 -0.5084
N 1.0890 -2.5062 -1.8518
C -0.2573 -1.8574 3.0092
H 0.8063 -4.5346 2.5323
C -0.1611 -0.5639 2.1782
H 0.3903 -0.7416 -2.8527
C -0.7858 -3.1081 2.2800
H -1.4015 -3.6766 2.9800
H -0.9857 -1.6330 3.7914
H -1.1155 -0.4396 1.6602
H 0.9400 1.6056 -1.1080
H 0.1904 2.1411 -3.1594
H 2.1019 -1.1547 -3.1173
H -1.4103 3.3219 -4.6148
H -0.1102 0.2600 2.8898
S 1.5033 -3.4582 0.5931
H -1.4614 -2.7664 1.4950
O -0.3833 2.5615 1.5700
C -0.5752 2.7728 -2.7254
C 0.9999 -2.1292 3.7141
C 1.0061 -0.3972 1.1909
H 1.7360 1.3439 2.2208
H 1.8541 -0.9914 1.5397
H 2.5528 -0.6316 -0.9234
C 1.4648 1.0764 1.2018
N 0.3138 2.2095 -0.5850
C 0.3709 2.0364 0.7680
N 1.9901 -2.3433 4.2724
C -1.4751 3.4396 -3.5422
C -1.6162 3.7346 -0.7696
H -3.2660 5.0318 -1.1587
C 0.2329 -4.0901 1.7183
H -0.5071 -2.7009 -0.4453
C 1.2912 -1.1652 -2.3922
H -1.6651 3.8437 0.3002
N 1.6191 -0.3665 -1.2279
H -3.1539 4.7809 -3.6180
H 2.3429 1.1995 0.5703
H -0.3055 -4.8962 1.2195
C -2.4528 4.2578 -2.9842
C -0.6390 2.9140 -1.3354
C -2.5126 4.3968 -1.6034
H 0.5632 -3.1320 -2.4428

Rotational constants (GHz): 0.447, 0.143, 0.122